## Bond strengths, computed (gas phase, 298.15 K, from a machine-learned potential, ±0.4 kcal/mol)

### Cc1cc(CO)[nH]n1

bond	radicals formed	bond dissociation enthalpy (kcal/mol)
C-H	Cc1[c]c(CO)[nH]n1 + [H]	120.1
C-C	[CH3] + OCc1c[c]n[nH]1	109.3
C-C	Cc1c[c][nH]n1 + [CH2]O	106.6
O-H	Cc1cc(C[O])[nH]n1 + [H]	105.4
N-H	CC1=N[N]C(CO)=C1 + [H]	103.7
C-H	[CH2]c1cc(CO)[nH]n1 + [H]	91.9
C-H	Cc1cc([CH]O)[nH]n1 + [H]	84.6
C-O	[CH2]c1cc(C)n[nH]1 + [OH]	81.3

### Cc1cc(F)n[nH]1

bond	radicals formed	bond dissociation enthalpy (kcal/mol)
C-F	Cc1c[c]n[nH]1 + [F]	129.5
C-H	Cc1[c]c(F)n[nH]1 + [H]	122.1
C-C	[CH3] + Fc1c[c][nH]n1	111.6
N-H	CC1=CC(F)=N[N]1 + [H]	102.5
C-H	[CH2]c1cc(F)n[nH]1 + [H]	90.1

### Cc1cc(N)n[nH]1

bond	radicals formed	bond dissociation enthalpy (kcal/mol)
C-H	Cc1[c]c(N)n[nH]1 + [H]	120.6
C-C	[CH3] + Nc1c[c][nH]n1	110.8
C-N	Cc1c[c]n[nH]1 + [NH2]	108.7
N-H	CC1=CC(N)=N[N]1 + [H]	91.6
N-H	Cc1cc([NH])n[nH]1 + [H]	89.9
C-H	[CH2]c1cc(N)n[nH]1 + [H]	89.3

### Cc1cc(O)n[nH]1

bond	radicals formed	bond dissociation enthalpy (kcal/mol)
C-H	Cc1[c]c(O)n[nH]1 + [H]	121.7
C-O	Cc1c[c]n[nH]1 + [OH]	117.3
C-C	[CH3] + Oc1c[c][nH]n1	111.2
N-H	CC1=CC(O)=N[N]1 + [H]	96.6
C-H	[CH2]c1cc(O)n[nH]1 + [H]	89.8
O-H	Cc1cc([O])n[nH]1 + [H]	87.0